Reaction enthalpies from bond strengths (computed, gas phase, 298.15 K, bond dissociation enthalpies in kJ/mol, ±3 kJ/mol):

O=C(O)c1cccc(OCCc2ccccc2)c1 + chloromethane, CCl → methane, C + O=C(O)c1cccc(OCCc2ccccc2Cl)c1; broken H-C in O=C(O)c1cccc(OCCc2ccccc2)c1 470.9, C-Cl in chloromethane, CCl 349.7; formed H-C in methane, C 438.0, C-Cl in O=C(O)c1cccc(OCCc2ccccc2Cl)c1 406.4; ΔH 820.6 - 844.4 = -23.8 kJ/mol

O=C(O)c1cccc(OCCl)c1 + hydrogen chloride, Cl → ClCOc1cccc(Cl)c1 + formic acid, O=CO; broken C-C in O=C(O)c1cccc(OCCl)c1 446.7, Cl-H in hydrogen chloride, Cl 431.1; formed C-Cl in ClCOc1cccc(Cl)c1 404.1, C-H in formic acid, O=CO 411.6; ΔH 877.8 - 815.7 = 62.1 kJ/mol